## Acidities (calculated, gas phase, 298.15 K, machine-learned potential, ±0.02 eV)

### O=C(O)CN=CCC(F)(F)F

| ion formed | atom | deprotonation enthalpy (eV) |
| --- | --- | --- |
| O=C([O-])CN=CCC(F)(F)F | O | 14.523 |
| O=C(O)[CH-]N=CCC(F)(F)F | C | 14.817 |

### O=C(O)CN=CCC1CC1

| ion formed | atom | deprotonation enthalpy (eV) |
| --- | --- | --- |
| O=C([O-])CN=CCC1CC1 | O | 14.840 |
| O=C(O)[CH-]N=CCC1CC1 | C | 15.226 |

### O=C(O)CN=CCCl

| ion formed | atom | deprotonation enthalpy (eV) |
| --- | --- | --- |
| O=C([O-])CN=CCCl | O | 14.532 |